Molecules relaxed and distorted, computed positions (bohr). Atoms in the order of the SMILES, hydrogens last

Nc1ccc([C@H](NCl)C(=O)O)cc1:

Relaxed:
{"atoms": ["N", "C", "C", "C", "C", "C", "N", "Cl", "C", "O", "O", "C", "C", "H", "H", "H", "H", "H", "H", "H", "H", "H"],
 "positions": [[4.731, 5.501, -0.856], [3.092, 3.447, -0.72], [0.758, 3.668, 0.492], [-0.823, 1.59, 0.726], [-0.119, -0.755, -0.243], [-1.869, -3.006, -0.126], [-3.739, -2.734, -2.148], [-5.69, -5.407, -2.195], [-3.089, -3.167, 2.467], [-4.995, -2.073, 3.051], [-1.752, -4.613, 4.062], [2.21, -0.969, -1.453], [3.803, 1.095, -1.684], [3.883, 7.2, -0.769], [5.99, 5.417, -2.277], [0.187, 5.474, 1.265], [-2.619, 1.803, 1.68], [-0.809, -4.731, -0.474], [-4.945, -1.328, -1.626], [-2.603, -4.538, 5.675], [2.781, -2.772, -2.23], [5.613, 0.891, -2.615]]}

0.1558 hartree higher:
{"atoms": ["N", "C", "C", "C", "C", "C", "N", "Cl", "C", "O", "O", "C", "C", "H", "H", "H", "H", "H", "H", "H", "H", "H"],
 "positions": [[4.778, 5.519, -0.752], [3.054, 3.524, -0.768], [1.037, 3.505, 0.629], [-0.775, 1.723, 0.515], [-0.13, -0.815, -0.19], [-1.991, -3.114, -0.123], [-3.781, -2.501, -2.213], [-5.672, -5.039, -2.268], [-2.989, -3.096, 2.293], [-5.014, -1.978, 2.896], [-1.564, -4.787, 4.011], [2.035, -1.038, -1.444], [3.744, 0.841, -1.727], [3.703, 7.293, -0.948], [5.832, 5.493, -2.297], [0.172, 5.635, 1.148], [-2.687, 1.904, 1.625], [-0.789, -4.692, -0.362], [-4.78, -1.29, -1.708], [-2.752, -4.457, 5.501], [2.946, -2.758, -2.163], [5.52, 1.117, -2.612]]}

CC(=O)C/C=C/CC1CC1:

0.0720 hartree higher:
{"atoms": ["C", "C", "O", "C", "C", "C", "C", "C", "C", "C", "H", "H", "H", "H", "H", "H", "H", "H", "H", "H", "H", "H", "H", "H"],
 "positions": [[1.099, 0.249, -6.081], [0.355, 2.912, -5.407], [1.426, 4.739, -6.272], [-1.545, 2.632, -3.441], [-0.775, 2.885, -0.884], [-1.351, 0.968, 0.644], [-0.281, 0.603, 3.238], [1.153, -1.853, 3.457], [-0.296, -4.256, 3.879], [1.312, -3.171, 5.962], [-0.41, -0.611, -7.193], [2.837, 0.254, -7.169], [1.32, -0.88, -4.372], [-2.596, 5.073, -3.77], [-3.235, 1.771, -3.874], [0.542, 4.323, -0.247], [-2.66, -0.473, -0.012], [0.941, 2.194, 3.719], [-1.817, 0.577, 4.624], [2.801, -1.996, 2.254], [0.35, -5.959, 2.962], [-2.323, -4.101, 4.078], [3.041, -4.14, 6.436], [0.352, -2.3, 7.54]]}

Relaxed:
{"atoms": ["C", "C", "O", "C", "C", "C", "C", "C", "C", "C", "H", "H", "H", "H", "H", "H", "H", "H", "H", "H", "H", "H", "H", "H"],
 "positions": [[1.099, 0.249, -6.081], [0.355, 2.912, -5.407], [1.426, 4.739, -6.272], [-1.788, 3.196, -3.516], [-0.775, 2.885, -0.884], [-1.351, 0.968, 0.644], [-0.281, 0.603, 3.238], [1.153, -1.853, 3.457], [-0.296, -4.256, 3.879], [1.312, -3.171, 5.962], [-0.41, -0.611, -7.193], [2.837, 0.254, -7.169], [1.32, -0.88, -4.372], [-2.596, 5.073, -3.77], [-3.235, 1.771, -3.874], [0.542, 4.323, -0.247], [-2.66, -0.473, -0.012], [0.941, 2.194, 3.719], [-1.817, 0.577, 4.624], [2.801, -1.996, 2.254], [0.35, -5.959, 2.962], [-2.323, -4.101, 4.078], [3.041, -4.14, 6.436], [0.352, -2.3, 7.54]]}

C=CCOC(=O)/C=C\CN:

Relaxed:
{"atoms": ["C", "C", "C", "O", "C", "O", "C", "C", "C", "N", "H", "H", "H", "H", "H", "H", "H", "H", "H", "H", "H"],
 "positions": [[5.09, 6.407, 1.79], [4.951, 4.043, 0.944], [2.686, 3.014, -0.367], [1.882, 0.804, 1.007], [-0.099, -0.413, -0.016], [-1.151, 0.291, -1.922], [-0.786, -2.636, 1.518], [-2.345, -4.46, 0.712], [-3.657, -4.59, -1.814], [-5.917, -3.017, -2.02], [6.784, 7.121, 2.676], [3.511, 7.692, 1.6], [6.542, 2.773, 1.153], [1.149, 4.38, -0.418], [3.11, 2.453, -2.303], [0.063, -2.734, 3.372], [-2.726, -5.987, 2.027], [-2.367, -4.011, -3.304], [-4.196, -6.543, -2.18], [-5.393, -1.185, -1.856], [-7.13, -3.397, -0.591]]}

0.3174 hartree higher:
{"atoms": ["C", "C", "C", "O", "C", "O", "C", "C", "C", "N", "H", "H", "H", "H", "H", "H", "H", "H", "H", "H", "H"],
 "positions": [[5.141, 6.646, 2.027], [5.015, 4.224, 0.962], [2.773, 2.937, 0.101], [2.039, 0.756, 0.797], [-0.103, -0.584, 0.123], [-1.264, 0.388, -1.854], [-0.833, -2.559, 1.527], [-2.017, -4.684, 0.888], [-3.82, -4.533, -1.838], [-5.69, -3.108, -2.258], [6.783, 7.233, 2.719], [3.556, 7.133, 1.718], [6.693, 2.499, 1.417], [0.874, 4.259, -0.478], [3.153, 2.45, -2.189], [-0.102, -2.963, 3.577], [-2.693, -5.872, 2.039], [-2.448, -3.75, -3.384], [-4.182, -6.743, -2.55], [-5.366, -1.007, -1.593], [-7.167, -3.495, -0.715]]}

CSCC(=O)O[C@H](C)CCC(=O)O:

0.2254 hartree higher:
{"atoms": ["C", "S", "C", "C", "O", "O", "C", "C", "C", "C", "C", "O", "O", "H", "H", "H", "H", "H", "H", "H", "H", "H", "H", "H", "H", "H", "H"],
 "positions": [[2.045, 6.222, -5.919], [3.328, 5.442, -2.663], [3.816, 1.865, -2.785], [1.243, 0.725, -2.733], [0.066, 0.55, -4.399], [0.731, 0.573, -0.363], [-1.988, -0.202, 0.417], [-3.802, 1.805, 0.307], [-1.828, -1.715, 2.899], [0.017, -4.134, 2.863], [-0.132, -5.362, 5.229], [-1.412, -4.813, 7.433], [1.601, -7.379, 4.996], [0.234, 4.788, -5.705], [3.226, 5.383, -7.174], [1.616, 8.159, -6.026], [4.719, 1.852, -4.416], [4.77, 1.71, -1.236], [-2.472, -1.633, -1.063], [-3.718, 2.65, -1.447], [-5.868, 1.191, 0.553], [-3.337, 3.137, 1.816], [-1.336, -0.443, 4.23], [-3.628, -2.194, 3.522], [1.675, -3.496, 2.321], [-0.751, -5.337, 1.563], [1.138, -8.514, 6.988]]}

Relaxed:
{"atoms": ["C", "S", "C", "C", "O", "O", "C", "C", "C", "C", "C", "O", "O", "H", "H", "H", "H", "H", "H", "H", "H", "H", "H", "H", "H", "H", "H"],
 "positions": [[1.957, 5.947, -5.786], [3.403, 5.537, -2.732], [3.757, 2.135, -2.722], [1.203, 0.912, -2.496], [-0.151, 0.451, -4.273], [0.596, 0.476, -0.077], [-1.951, -0.416, 0.389], [-3.736, 1.817, 0.385], [-1.874, -1.772, 2.904], [-0.147, -4.062, 2.861], [-0.121, -5.447, 5.336], [-1.273, -4.864, 7.206], [1.392, -7.499, 5.242], [0.171, 4.941, -5.9], [3.219, 5.302, -7.275], [1.63, 7.965, -6.0], [4.663, 1.524, -4.461], [4.932, 1.681, -1.101], [-2.438, -1.719, -1.131], [-3.684, 2.78, -1.43], [-5.663, 1.174, 0.724], [-3.213, 3.145, 1.868], [-1.267, -0.458, 4.372], [-3.791, -2.354, 3.387], [1.793, -3.519, 2.423], [-0.712, -5.402, 1.396], [1.307, -8.27, 6.892]]}

CC(C)(C)CC(=O)OCB(O)O:

0.0397 hartree higher:
{"atoms": ["C", "C", "C", "C", "C", "C", "O", "O", "C", "B", "O", "O", "H", "H", "H", "H", "H", "H", "H", "H", "H", "H", "H", "H", "H", "H", "H"],
 "positions": [[-2.247, -2.109, 1.059], [-2.208, -1.504, -1.762], [-2.961, -3.854, -3.26], [-4.076, 0.622, -2.322], [0.486, -0.775, -2.592], [1.688, 1.239, -0.982], [0.911, 3.363, -0.706], [4.21, 0.212, 0.403], [5.098, 2.267, 1.669], [3.678, 2.877, 4.229], [4.347, 5.006, 5.49], [1.932, 1.285, 5.245], [-4.081, -2.871, 1.606], [-1.928, -0.408, 2.181], [-0.811, -3.516, 1.535], [-4.887, -4.416, -2.79], [-2.879, -3.492, -5.286], [-1.71, -5.437, -2.836], [-4.147, 1.012, -4.345], [-5.968, 0.071, -1.714], [-3.547, 2.356, -1.355], [0.423, -0.057, -4.525], [1.695, -2.441, -2.563], [6.941, 1.432, 2.039], [5.37, 3.968, 0.546], [3.454, 5.179, 7.059], [1.633, -0.171, 4.207]]}

Relaxed:
{"atoms": ["C", "C", "C", "C", "C", "C", "O", "O", "C", "B", "O", "O", "H", "H", "H", "H", "H", "H", "H", "H", "H", "H", "H", "H", "H", "H", "H"],
 "positions": [[-2.247, -2.109, 1.059], [-2.208, -1.504, -1.762], [-2.961, -3.854, -3.26], [-4.076, 0.622, -2.322], [0.486, -0.775, -2.592], [1.688, 1.239, -0.982], [0.911, 3.363, -0.706], [3.789, 0.383, 0.174], [5.098, 2.267, 1.669], [3.678, 2.877, 4.229], [4.347, 5.006, 5.49], [1.932, 1.285, 5.245], [-4.081, -2.871, 1.606], [-1.928, -0.408, 2.181], [-0.811, -3.516, 1.535], [-4.887, -4.416, -2.79], [-2.879, -3.492, -5.286], [-1.71, -5.437, -2.836], [-4.147, 1.012, -4.345], [-5.968, 0.071, -1.714], [-3.547, 2.356, -1.355], [0.423, -0.057, -4.525], [1.695, -2.441, -2.563], [6.941, 1.432, 2.039], [5.37, 3.968, 0.546], [3.454, 5.179, 7.059], [1.633, -0.171, 4.207]]}

COc1ccc(NC(=S)N[Si](C)(C)C)cc1:

0.0247 hartree higher:
{"atoms": ["C", "O", "C", "C", "C", "C", "N", "C", "S", "N", "Si", "C", "C", "C", "C", "C", "H", "H", "H", "H", "H", "H", "H", "H", "H", "H", "H", "H", "H", "H", "H", "H", "H", "H"],
 "positions": [[0.983, -10.472, 1.787], [2.549, -8.314, 1.853], [1.334, -6.076, 2.29], [-1.252, -5.879, 2.696], [-2.22, -3.39, 3.062], [-0.598, -1.265, 3.137], [-1.741, 1.208, 3.567], [-1.644, 3.157, 2.001], [-2.93, 5.878, 2.86], [-0.527, 2.754, -0.35], [-0.178, 4.957, -2.754], [1.454, 3.093, -5.268], [-3.278, 6.134, -4.057], [1.926, 7.652, -1.7], [1.895, -1.618, 2.774], [3.032, -4.004, 2.352], [2.221, -12.067, 1.476], [-0.369, -10.382, 0.375], [0.079, -10.84, 3.667], [-2.432, -7.37, 2.637], [-4.207, -3.186, 3.346], [-2.645, 1.523, 5.166], [0.124, 1.011, -0.677], [3.295, 2.324, -4.577], [1.881, 4.251, -6.936], [0.389, 1.544, -5.864], [-4.296, 7.158, -2.609], [-2.921, 7.365, -5.62], [-4.433, 4.545, -4.641], [2.204, 8.988, -3.286], [1.059, 8.727, -0.231], [3.701, 6.99, -1.034], [3.162, 0.042, 2.834], [4.989, -4.161, 2.072]]}

Relaxed:
{"atoms": ["C", "O", "C", "C", "C", "C", "N", "C", "S", "N", "Si", "C", "C", "C", "C", "C", "H", "H", "H", "H", "H", "H", "H", "H", "H", "H", "H", "H", "H", "H", "H", "H", "H", "H"],
 "positions": [[0.969, -10.52, 1.812], [2.522, -8.341, 1.862], [1.361, -6.094, 2.277], [-1.227, -5.801, 2.658], [-2.218, -3.394, 3.046], [-0.655, -1.289, 3.104], [-1.683, 1.144, 3.563], [-1.647, 3.142, 1.948], [-2.927, 5.893, 2.819], [-0.56, 2.767, -0.334], [-0.182, 5.016, -2.777], [1.468, 3.094, -5.231], [-3.269, 6.124, -4.019], [1.873, 7.665, -1.746], [1.944, -1.604, 2.753], [2.941, -3.979, 2.318], [2.229, -12.101, 1.477], [-0.418, -10.409, 0.29], [-0.002, -10.783, 3.613], [-2.485, -7.406, 2.634], [-4.231, -3.152, 3.305], [-2.652, 1.462, 5.167], [0.068, 0.99, -0.652], [3.273, 2.369, -4.544], [1.859, 4.24, -6.899], [0.319, 1.492, -5.837], [-4.312, 7.169, -2.586], [-2.965, 7.356, -5.644], [-4.425, 4.534, -4.635], [2.232, 8.935, -3.331], [0.99, 8.738, -0.229], [3.69, 6.964, -1.072], [3.171, 0.028, 2.841], [4.945, -4.251, 2.044]]}